Enthalpies of isomers (computed, gas phase, 298.15 K, ±0.2 kcal/mol):

C11H8ClF3

isomer: relative enthalpy (kcal/mol)
FC(F)(F)/C=C/C=C/c1ccc(Cl)cc1: 0.0
FC(F)(F)/C=C\C=C\c1ccc(Cl)cc1: 2.5
FC(F)(F)/C=C/C=C\c1ccc(Cl)cc1: 2.5
FC(F)(F)/C=C\C=C/c1ccc(Cl)cc1: 4.7

C5H7BF2O4

O=C(/C=C/[C@H](O)C(F)F)B(O)O: 0.0
O=C(/C=C\[C@H](O)C(F)F)B(O)O: 0.1

C5H8O5

COC(=O)[C@H](O)[C@@H](O)C=O: 0.0
COC(=O)[C@H](O)[C@H](O)C=O: 1.0

C4H6O3

O=C(/C=C\O)CO: 0.0
O=C(/C=C/O)CO: 7.4

C8H13FO2

O=C(O)[C@@H]1CC[C@@H](CF)CC1: 0.0
O=C(O)[C@@H]1CC[C@H](CF)CC1: 0.3

C11H16N2O

C=C[C@H](N/C=C\N(C)C)c1ccco1: 0.0
C=C[C@H](N/C=C/N(C)C)c1ccco1: 1.3